**Conformers, computed (gas phase, atoms numbered as in the SMILES, hydrogens last, from a machine-learned potential, ±0.004 eV)**

CC(=O)C[P@@](C)c1nc2cccnc2s1

conformer	shape	energy above the lowest (eV)
1	C1-C2-C4-P5 -101°; C2-C4-P5-C6 -46°; C4-P5-C7-N8 64°	0.000
2	C1-C2-C4-P5 -100°; C2-C4-P5-C6 -40°; C4-P5-C7-N8 57°	0.002
3	C1-C2-C4-P5 -97°; C2-C4-P5-C6 -38°; C4-P5-C7-N8 57°	0.003
4	C1-C2-C4-P5 89°; C2-C4-P5-C6 82°; C4-P5-C7-N8 47°	0.038
5	C1-C2-C4-P5 162°; C2-C4-P5-C6 80°; C4-P5-C7-N8 45°	0.060

CC(=O)CS(=O)(=O)[C@@H](Cl)C(=O)Nc1nncc(C)n1

conformer	shape	energy above the lowest (eV)
1	C1-C2-C4-S5 94°; C2-C4-S5-O6 -174°; C4-S5-C8-Cl9 69°; S5-C8-C10-O11 -29°; C8-C10-N12-C13 -5°	0.000
2	C1-C2-C4-S5 -104°; C2-C4-S5-O6 172°; C4-S5-C8-Cl9 160°; S5-C8-C10-O11 74°; C8-C10-N12-C13 174°	0.014
3	C1-C2-C4-S5 162°; C2-C4-S5-O6 70°; C4-S5-C8-Cl9 177°; S5-C8-C10-O11 71°; C8-C10-N12-C13 175°	0.017
4	C1-C2-C4-S5 -38°; C2-C4-S5-O6 -58°; C4-S5-C8-Cl9 -55°; S5-C8-C10-O11 -44°; C8-C10-N12-C13 5°	0.035
5	C1-C2-C4-S5 -41°; C2-C4-S5-O6 -57°; C4-S5-C8-Cl9 -57°; S5-C8-C10-O11 -40°; C8-C10-N12-C13 3°	0.037

CC(=O)CS(=O)(=O)[C@@]1(C(C)C)[C@@H](O)CCS[C@@H]1NC(C)=O

conformer	shape	energy above the lowest (eV)
1	C1-C2-C4-S5 -61°; C2-C4-S5-O6 80°; C4-S5-C8-C9 81°; S5-C8-C9-C10 76°; C8-C12-O13-H35 -60°; S5 on C8 equatorial; C9 on C8 axial; O13 on C12 axial; N18 on C17 equatorial; hydrogen bond O13-H···O6 1.80 Å	0.000
2	C1-C2-C4-S5 65°; C2-C4-S5-O6 -80°; C4-S5-C8-C9 -81°; S5-C8-C9-C10 -75°; C8-C12-O13-H35 -17°; S5 on C8 equatorial; C9 on C8 axial; O13 on C12 axial; N18 on C17 equatorial; hydrogen bond O13-H···O6 1.95 Å	0.010
3	C1-C2-C4-S5 -74°; C2-C4-S5-O6 161°; C4-S5-C8-C9 34°; S5-C8-C9-C10 -160°; C8-C12-O13-H35 -81°; S5 on C8 equatorial; C9 on C8 axial; O13 on C12 axial; N18 on C17 equatorial	0.029
4	C1-C2-C4-S5 -73°; C2-C4-S5-O6 97°; C4-S5-C8-C9 164°; S5-C8-C9-C10 -91°; C8-C12-O13-H35 -158°; S5 on C8 equatorial; C9 on C8 axial; O13 on C12 axial; N18 on C17 equatorial	0.059
5	C1-C2-C4-S5 -54°; C2-C4-S5-O6 79°; C4-S5-C8-C9 89°; S5-C8-C9-C10 72°; C8-C12-O13-H35 66°; hydrogen bond O13-H···O6 1.99 Å	0.240

CC(=O)CS(=O)(=O)[C@@H]1[C@@H](O)[C@@H](N)CC[C@H]1NN

conformer	shape	energy above the lowest (eV)
1	C1-C2-C4-S5 47°; C2-C4-S5-O6 49°; C4-S5-C8-C9 -159°; C8-C9-O10-H25 -55°; C9-C11-N12-H27 -171°; S5 on C8 equatorial; O10 on C9 equatorial; N12 on C11 axial; N16 on C15 equatorial; hydrogen bond O10-H···O6 1.86 Å	0.000
2	C1-C2-C4-S5 97°; C2-C4-S5-O6 -43°; C4-S5-C8-C9 31°; C8-C9-O10-H25 78°; C9-C11-N12-H27 -154°; S5 on C8 equatorial; O10 on C9 equatorial; N12 on C11 axial; N16 on C15 equatorial; hydrogen bond O10-H···N12 2.22 Å; hydrogen bond N16-H···O6 2.11 Å	0.008
3	C1-C2-C4-S5 -89°; C2-C4-S5-O6 174°; C4-S5-C8-C9 94°; C8-C9-O10-H25 -57°; C9-C11-N12-H27 -50°; S5 on C8 equatorial; O10 on C9 equatorial; N12 on C11 axial; N16 on C15 equatorial; hydrogen bond O10-H···O7 1.88 Å	0.035
4	C1-C2-C4-S5 43°; C2-C4-S5-O6 55°; C4-S5-C8-C9 90°; C8-C9-O10-H25 -54°; C9-C11-N12-H27 -49°; S5 on C8 equatorial; O10 on C9 equatorial; N12 on C11 axial; N16 on C15 equatorial; hydrogen bond O10-H···O7 1.84 Å	0.179
5	C1-C2-C4-S5 -53°; C2-C4-S5-O6 78°; C4-S5-C8-C9 -83°; C8-C9-O10-H25 -162°; C9-C11-N12-H27 71°; S5 on C8 equatorial; O10 on C9 equatorial; N12 on C11 axial; N16 on C15 equatorial; hydrogen bond N16-H···O7 1.98 Å	0.209

CC(=O)CS(=O)(=O)[C@@H]1[C@@H](O)[C@H](N)CC[C@H]1NN

conformer	shape	energy above the lowest (eV)
1	C1-C2-C4-S5 96°; C2-C4-S5-O6 -55°; C4-S5-C8-C9 -156°; C8-C9-O10-H25 -61°; C9-C11-N12-H27 174°; S5 on C8 equatorial; O10 on C9 equatorial; N12 on C11 equatorial; N16 on C15 equatorial; hydrogen bond O10-H···O6 1.90 Å	0.000
2	C1-C2-C4-S5 95°; C2-C4-S5-O6 -56°; C4-S5-C8-C9 -160°; C8-C9-O10-H25 -58°; C9-C11-N12-H27 50°; S5 on C8 equatorial; O10 on C9 equatorial; N12 on C11 equatorial; N16 on C15 equatorial; hydrogen bond O10-H···O6 1.89 Å	0.013
3	C1-C2-C4-S5 50°; C2-C4-S5-O6 52°; C4-S5-C8-C9 -149°; C8-C9-O10-H25 -64°; C9-C11-N12-H27 173°; S5 on C8 equatorial; O10 on C9 equatorial; N12 on C11 equatorial; N16 on C15 equatorial; hydrogen bond O10-H···O6 1.92 Å	0.118
4	C1-C2-C4-S5 -173°; C2-C4-S5-O6 -71°; C4-S5-C8-C9 -172°; C8-C9-O10-H25 -54°; C9-C11-N12-H27 51°; S5 on C8 equatorial; O10 on C9 equatorial; N12 on C11 equatorial; N16 on C15 equatorial; hydrogen bond O10-H···O6 1.92 Å	0.138
5	C1-C2-C4-S5 -48°; C2-C4-S5-O6 -52°; C4-S5-C8-C9 89°; C8-C9-O10-H25 -59°; C9-C11-N12-H27 55°; S5 on C8 equatorial; O10 on C9 equatorial; N12 on C11 equatorial; N16 on C15 equatorial; hydrogen bond O10-H···O6 1.88 Å	0.161